Calculated bonds broken and formed (isolated molecules, 298.15 K, bond dissociation enthalpies in kJ/mol, ±2 kJ/mol)

O=C(O)COCC1CC1 + Br (hydrogen bromide) -> BrC1CC1 (bromocyclopropane) + COCC(=O)O; broken C-C in O=C(O)COCC1CC1 406.5, Br-H in Br (hydrogen bromide) 364.7; formed C-Br in BrC1CC1 (bromocyclopropane) 324.3, C-H in COCC(=O)O 407.3; ΔH 771.2 - 731.6 = 39.6 kJ/mol